Calculated positions (Å) and forces (eV/Å, ±0.009), distorted molecules. Atoms in the order of the SMILES, hydrogens last

## Cc1ccc(/C=C/C=C/[SiH3])cc1

Energy above the relaxed shape: 5.956 eV

atom x y z Fx Fy Fz
C1 4.763 1.495 0.856 2.733 -6.500 0.924
C2 3.540 0.797 0.507 -4.533 6.850 2.071
C3 2.264 1.580 0.639 4.524 2.863 -0.959
C4 1.114 1.031 0.211 -2.651 15.800 4.035
C5 1.000 -0.138 -0.070 -8.807 -11.997 -2.582
C6 -0.431 -0.873 -0.236 -0.141 9.451 2.028
C7 -1.643 -0.175 -0.156 4.329 1.413 0.568
C8 -2.855 -0.715 -0.581 5.416 -7.153 -1.162
C9 -3.965 -0.187 -0.544 -9.866 3.005 0.752
Si10 -5.683 -1.232 -0.886 4.533 2.785 -3.830
C11 2.014 -0.934 0.016 3.619 -5.287 -0.683
C12 3.273 -0.437 0.248 2.657 -5.289 -0.876
H13 4.698 2.337 1.376 -0.534 3.607 1.673
H14 5.400 0.729 1.551 -1.386 1.680 -1.092
H15 5.416 1.483 0.046 1.076 0.857 -1.603
H16 2.328 2.762 0.745 -0.088 -2.729 0.200
H17 0.223 1.887 0.364 1.827 -2.790 -0.886
H18 -0.477 -1.755 -0.592 0.142 -6.248 -2.275
H19 -1.668 0.932 0.164 0.159 -1.826 -0.430
H20 -2.830 -1.848 -0.939 0.339 2.239 0.625
H21 -4.093 0.832 -0.104 0.100 -0.689 -0.534
H22 -6.504 -1.134 0.096 -3.119 -0.010 4.587
H23 -5.407 -2.561 -1.321 0.254 -0.906 -0.252
H24 -6.442 -0.426 -1.872 0.158 -0.294 -0.395
H25 1.903 -2.043 -0.129 0.113 1.272 0.113
H26 4.170 -1.093 0.220 -0.857 -0.105 -0.019

## CC(C)/C=C\C(=O)CS

Energy above the relaxed shape: 8.381 eV

atom x y z Fx Fy Fz
C1 -1.464 -0.760 -2.127 -4.161 -4.563 0.870
C2 -0.260 -0.307 -1.281 -2.843 -17.242 -1.183
C3 1.002 -0.667 -1.933 -4.177 -6.920 -1.169
C4 -0.468 -1.033 0.077 4.017 9.928 2.154
C5 -0.170 -0.311 1.323 -0.160 1.051 -7.542
C6 0.261 1.199 1.299 4.161 -0.961 -6.953
O7 0.927 1.951 0.200 -4.128 -4.432 5.394
C8 0.407 1.817 2.523 -3.913 -5.854 5.782
S9 1.495 1.040 3.745 2.496 0.461 -1.577
H10 -1.739 -0.602 -3.149 1.354 1.016 -1.046
H11 -1.616 -2.065 -2.183 1.018 3.409 0.460
H12 -2.556 -0.574 -1.725 2.225 0.170 0.247
H13 -0.288 0.538 -1.209 -0.748 16.644 2.188
H14 0.844 -1.941 -2.018 1.335 3.303 0.267
H15 1.719 -0.375 -1.340 4.446 1.265 2.390
H16 0.943 -0.380 -2.914 0.643 1.133 -2.288
H17 -0.869 -1.880 0.293 -2.289 -5.668 0.159
H18 -0.307 -1.002 2.071 -0.129 -0.219 2.839
H19 -0.577 1.334 3.259 1.806 2.203 -2.215
H20 0.515 2.774 2.515 0.340 5.847 0.073
H21 2.683 1.350 3.005 -1.290 -0.575 1.151

## CC(=O)O[C@H]1C(=O)NC(=O)[C@H]1C#N

Energy above the relaxed shape: 0.856 eV

atom x y z Fx Fy Fz
C1 -1.425 1.589 -1.987 -0.053 1.155 -1.184
C2 -0.702 0.612 -1.177 0.302 -0.294 1.190
O3 0.317 0.045 -1.441 0.343 -0.197 -0.462
O4 -1.279 0.436 0.055 -0.525 -0.094 -0.426
C5 -0.637 -0.481 0.902 1.581 1.107 -0.013
C6 -0.311 -1.813 0.295 1.388 -2.054 -1.799
O7 -1.051 -2.559 -0.306 -0.143 0.710 0.650
N8 1.064 -2.098 0.450 -0.706 3.300 1.826
C9 1.791 -0.965 0.977 -3.157 -1.876 -0.916
O10 2.948 -0.880 1.056 2.848 0.222 0.194
C11 0.765 0.063 1.456 -1.568 -3.345 -0.144
C12 1.067 1.345 1.065 1.964 10.526 -2.276
N13 1.280 2.544 0.795 -1.327 -7.474 1.562
H14 -2.491 1.435 -1.978 -0.309 -0.253 0.047
H15 -1.268 2.608 -1.607 0.130 -0.351 0.150
H16 -1.046 1.580 -3.020 -0.174 -0.159 0.496
H17 -1.304 -0.641 1.700 -0.804 -0.066 0.979
H18 1.550 -2.862 0.059 0.201 -0.833 -0.513
H19 0.753 0.004 2.529 0.008 -0.021 0.637

## C[Si](C)(C)C/C=C\c1ccc(C#N)cc1

Energy above the relaxed shape: 0.499 eV

atom x y z Fx Fy Fz
C1 -0.373 1.588 -1.067 -0.757 0.280 0.509
Si2 1.098 0.791 -1.810 1.207 0.327 1.124
C3 2.625 1.896 -1.580 -0.967 0.189 -0.930
C4 0.842 0.446 -3.568 -0.955 -0.976 -2.062
C5 1.447 -0.788 -0.848 -0.961 -1.161 -1.878
C6 0.343 -1.820 -1.093 -0.008 1.843 2.680
C7 -0.729 -1.987 -0.282 0.739 -0.346 -0.768
C8 -0.993 -1.387 1.013 -0.036 0.654 0.993
C9 -0.050 -1.318 2.045 -1.545 0.670 0.071
C10 -0.365 -0.690 3.262 2.075 -0.784 -0.139
C11 -1.590 -0.139 3.483 -0.521 0.305 -0.139
C12 -1.859 0.495 4.742 0.401 -1.467 -3.162
N13 -2.133 1.013 5.709 -0.718 1.544 3.008
C14 -2.541 -0.208 2.452 -0.185 0.252 1.453
C15 -2.265 -0.840 1.290 -0.684 -0.583 -2.577
H16 -0.598 2.542 -1.526 -0.018 0.299 -0.264
H17 -0.248 1.799 -0.003 0.170 -0.098 0.013
H18 -1.282 0.988 -1.142 0.077 -0.124 -0.101
H19 2.796 2.122 -0.542 0.200 0.063 0.408
H20 3.497 1.438 -2.033 0.224 -0.099 0.091
H21 2.445 2.844 -2.120 0.132 -0.287 0.287
H22 -0.056 -0.240 -3.710 0.913 0.875 0.177
H23 0.641 1.369 -4.161 0.149 -0.636 0.429
H24 1.681 -0.096 -4.062 -0.375 0.462 0.398
H25 2.365 -1.198 -1.233 0.575 -0.143 -0.173
H26 1.614 -0.542 0.159 -0.020 0.236 1.368
H27 0.361 -2.350 -1.988 0.088 -0.768 -1.441
H28 -1.495 -2.647 -0.623 -0.470 -0.400 -0.262
H29 0.883 -1.766 1.895 1.267 -0.477 -0.043
H30 0.419 -0.641 4.030 -0.484 -0.043 -0.284
H31 -3.508 0.189 2.640 -0.646 0.329 -0.005
H32 -3.060 -0.890 0.475 1.131 0.065 1.220

## C=C[C@H](O)/C=C\S

Energy above the relaxed shape: 0.187 eV

atom x y z Fx Fy Fz
C1 -1.257 1.300 -1.271 -1.786 -0.030 1.619
C2 -0.038 0.857 -1.081 2.073 0.043 -1.448
C3 0.583 0.591 0.256 0.692 -0.457 -0.472
O4 1.784 1.380 0.468 -0.938 -0.749 -0.183
C5 0.985 -0.865 0.333 1.165 1.383 0.154
C6 0.180 -1.815 0.765 -0.039 -1.687 0.015
S7 -1.528 -1.611 1.109 -0.018 0.655 -0.308
H8 -1.704 1.420 -2.226 -0.104 0.205 -0.664
H9 -1.930 1.417 -0.395 0.467 0.080 -0.682
H10 0.607 0.724 -1.998 -0.505 -0.045 1.216
H11 -0.163 0.811 1.016 -0.083 0.032 0.297
H12 1.486 2.271 0.309 0.186 0.523 -0.012
H13 2.046 -1.070 0.091 -0.865 0.013 0.103
H14 0.555 -2.846 0.801 -0.285 0.490 0.061
H15 -1.671 -2.675 1.870 0.040 -0.454 0.303

## C=C[C@H](S)S/C=C/B(O)O

Energy above the relaxed shape: 0.313 eV

atom x y z Fx Fy Fz
C1 2.773 0.337 0.533 0.005 0.016 -0.013
C2 1.866 0.722 1.430 -0.071 -0.062 0.040
C3 0.784 1.701 1.120 0.095 0.404 0.365
S4 0.913 3.085 2.286 0.383 0.350 0.141
S5 -0.869 1.074 1.456 0.098 -2.132 -2.380
C6 -0.843 -0.203 0.020 -0.667 1.012 1.428
C7 -1.948 -0.728 -0.532 0.198 0.349 0.329
B8 -1.915 -1.813 -1.646 0.007 -0.044 -0.141
O9 -0.783 -2.450 -2.078 0.004 0.007 0.037
O10 -3.094 -2.144 -2.239 0.022 -0.004 0.018
H11 2.776 0.745 -0.469 0.001 -0.014 0.001
H12 3.538 -0.383 0.784 -0.005 0.017 0.002
H13 1.863 0.317 2.436 0.001 0.004 -0.010
H14 0.879 2.069 0.101 -0.116 -0.043 -0.026
H15 -0.215 3.694 1.902 0.002 -0.014 -0.015
H16 0.155 -0.505 -0.284 0.064 0.187 0.221
H17 -2.912 -0.364 -0.193 -0.012 -0.041 0.003
H18 0.004 -2.213 -1.588 -0.011 -0.005 -0.013
H19 -2.977 -2.823 -2.908 0.001 0.014 0.013